## Tautomeric equilibria (computed, isolated molecules, 298.15 K, ±0.5 kcal/mol)

| tautomer A | tautomer B | ΔH (A to B) (kcal/mol) | ΔG (A to B) (kcal/mol) |
| --- | --- | --- | --- |
| O=[N+]([O-])c1c[nH]c(Br)n1 | O=[N+]([O-])C1C=NC(Br)=N1 | 19.7 | 19.4 |
| O=[N+]([O-])c1c[nH]c(Br)n1 | [O-][N+](O)=C1C=NC(Br)=N1 | 19.4 | 19.2 |
| O=[N+]([O-])c1c[nH]c(Br)n1 | O=[N+]([O-])c1cnc(Br)[nH]1 | 0.0 | 0.1 |
| O=[N+]([O-])c1c[nH]c(C2CC2)n1 | [O-][N+](O)=C1C=NC(C2CC2)=N1 | 19.1 | 19.1 |
| O=[N+]([O-])c1c[nH]c(C2CC2)n1 | O=[N+]([O-])C1C=NC(C2CC2)=N1 | 18.9 | 18.6 |
| O=[N+]([O-])c1c[nH]c(C2CC2)n1 | O=[N+]([O-])c1cnc(C2CC2)[nH]1 | -0.4 | -0.2 |
| O=[N+]([O-])c1c[nH]c(CO)n1 | [O-][N+](O)=C1C=NC(CO)=N1 | 17.9 | 18.5 |
| O=[N+]([O-])c1c[nH]c(CO)n1 | O=[N+]([O-])c1cnc(CO)[nH]1 | 0.3 | 0.3 |
| O=[N+]([O-])c1c[nH]c(CO)n1 | O=[N+]([O-])C1C=NC(CO)=N1 | 19.9 | 19.8 |
| O=[N+]([O-])c1c[nH]c(Cc2ccccc2)n1 | O=[N+]([O-])C1C=NC(=Cc2ccccc2)N1 | 18.3 | 18.4 |
| O=[N+]([O-])c1c[nH]c(Cc2ccccc2)n1 | O=[N+]([O-])C1C=NC(Cc2ccccc2)=N1 | 20.3 | 20.1 |
| O=[N+]([O-])c1c[nH]c(Cc2ccccc2)n1 | O=[N+]([O-])c1cnc(Cc2ccccc2)[nH]1 | 0.0 | 0.1 |
| O=[N+]([O-])c1c[nH]c(Cc2ccccc2)n1 | [O-][N+](O)=C1C=NC(=Cc2ccccc2)N1 | 21.9 | 21.4 |